**Isomers, calculated (isolated molecules, 298.15 K)**

**C9H16O2S (±0.2 kcal/mol)**

isomer: ΔH relative to the lowest isomer listed (kcal/mol)
C=C[C@@H](CCO)S/C=C/COC: 0.2
C=C[C@@H](CCO)S/C=C\COC: 0.0

**C5H10O4S (±0.2 kcal/mol)**

C[C@@H](OS(C)(=O)=O)[C@@H]1CO1: 0.4
C[C@@H](OS(C)(=O)=O)[C@H]1CO1: 0.0

**C6H16O3Si2 (±0.5 kcal/mol)**

COC(=O)CO[SiH2][Si](C)(C)C: 45.9
CC(=O)O[SiH2]OC[Si](C)(C)C: 0.0
COC(=O)[SiH2]OC[Si](C)(C)C: 44.6
CC(=O)OCO[SiH2][Si](C)(C)C: 38.5

**C12H17FN2O4 (±0.3 kcal/mol)**

CC[C@@H]1C[C@@H](C(=O)Oc2ncon2)C[C@H](OC)[C@H]1F: 1.0
CC[C@@H]1C[C@@H](C(=O)Oc2ncon2)C[C@H](OC)[C@@H]1F: 0.9
CC[C@@H]1C[C@@H](C(=O)Oc2ncon2)C[C@@H](OC)[C@H]1F: 1.4
CC[C@@H]1C[C@@H](C(=O)Oc2ncon2)C[C@@H](OC)[C@@H]1F: 0.0